**Computed enthalpies of isomers of C17H22FNO2 (gas phase, 298.15 K, machine-learned potential, ±1.3 kJ/mol)**

| isomer | ΔH relative to the lowest isomer listed (kJ/mol) |
| --- | --- |
| C=CC[C@@H](C)[C@H]1CCOc2c(ncc(F)c2CC(C)=O)C1 | 0 |
| C=CC[C@@H](C)[C@@H]1CCOc2c(ncc(F)c2CC(C)=O)C1 | 2 |